# Computed effects of one substituent (isolated molecules, 298.15 K, machine-learned potential, ±2 kJ/mol)

## Exchange of bromine for amino with N

| substituent | molecule | product | reaction enthalpy (kJ/mol) |
| --- | --- | --- | --- |
| cyano | CN(C)CCC(Br)C#N | CN(C)CCC(N)C#N + Br | 0 |
| carbamoyl | CN(C)CCC(Br)C(N)=O | CN(C)CCC(N)C(N)=O + Br | 7 |
| formyl | CN(C)CCC(Br)C=O | CN(C)CCC(N)C=O + Br | 18 |
| H | CN(C)CCCBr | CN(C)CCCN + Br | 24 |
| methoxymethyl | COCC(Br)CCN(C)C | COCC(N)CCN(C)C + Br | 24 |
| hydroxymethyl | CN(C)CCC(Br)CO | CN(C)CCC(N)CO + Br | 26 |
| ethyl | CCC(Br)CCN(C)C | CCC(N)CCN(C)C + Br | 26 |

## Hydrolysis of the C(=O)-N bond with O

| substituent | molecule | product | reaction enthalpy (kJ/mol) |
| --- | --- | --- | --- |
| fluoro | NC(Cl)C(=O)NCF | NC(Cl)C(=O)O + NCF | 10 |
| bromo | NC(Cl)C(=O)NCBr | NC(Cl)C(=O)O + NCBr | 12 |
| methoxy | COCNC(=O)C(N)Cl | COCN + NC(Cl)C(=O)O | 26 |
| methylsulfonyl | CS(=O)(=O)CNC(=O)C(N)Cl | CS(=O)(=O)CN + NC(Cl)C(=O)O | 28 |
| hydroxy | NC(Cl)C(=O)NCO | NC(Cl)C(=O)O + NCO | 32 |
| cyanomethyl | N#CCCNC(=O)C(N)Cl | N#CCCN + NC(Cl)C(=O)O | 35 |
| hydroxymethyl | NC(Cl)C(=O)NCCO | NC(Cl)C(=O)O + NCCO | 36 |
| dimethylamino | CN(C)CNC(=O)C(N)Cl | CN(C)CN + NC(Cl)C(=O)O | 36 |
| amino | NCNC(=O)C(N)Cl | NC(Cl)C(=O)O + NCN | 36 |
| H | CNC(=O)C(N)Cl | CN + NC(Cl)C(=O)O | 38 |
| aminomethyl | NCCNC(=O)C(N)Cl | NC(Cl)C(=O)O + NCCN | 43 |
| tert-butyl | CC(C)(C)CNC(=O)C(N)Cl | CC(C)(C)CN + NC(Cl)C(=O)O | 44 |